Distorted molecules: computed positions (Å) and forces (eV/Å, ±0.009); atoms in the order of the SMILES, hydrogens last

C=C[C@@H](CC)S/C=C/C(F)F

Energy above the relaxed shape: 9.512 eV

atom  x (Å)   y (Å)   z (Å)   Fx (eV/Å)  Fy (eV/Å)  Fz (eV/Å)
C1    2.595   0.179   0.929   3.252      -2.551     -5.410
C2    1.364   0.206   1.181   -3.207     4.752      7.952
C3    0.264   -0.619  1.041   -0.854     -2.686     -6.643
C4    -0.437  -1.317  2.153   1.725      0.190      1.158
C5    -1.375  -2.333  1.764   -1.633     -1.781     1.811
S6    -0.950  0.423   0.182   -4.832     -0.627     3.335
C7    -0.446  1.177   -1.157  9.762      -4.899     8.320
C8    -0.808  1.478   -2.234  -12.719    7.039      -10.032
C9    -0.254  2.216   -3.358  8.544      -4.405     14.160
F10   -0.698  1.738   -4.271  -7.257     -9.668     -17.147
F11   -0.267  3.380   -3.552  -1.130     13.640     0.569
H12   3.324   0.888   1.063   1.257      1.659      1.057
H13   2.817   -0.438  -0.006  0.245      0.059      1.478
H14   0.987   1.004   2.063   1.302      -1.397     -2.073
H15   0.543   -1.343  0.118   -0.594     0.535      2.258
H16   0.405   -1.920  2.565   -0.459     1.043      0.882
H17   -1.013  -0.642  2.820   1.251      -0.039     0.037
H18   -1.094  -3.060  1.110   1.635      -1.924     -1.865
H19   -1.812  -2.891  2.599   0.799      0.039      0.553
H20   -2.262  -2.044  1.385   -2.840     2.002      -1.746
H21   0.682   0.949   -1.275  -0.558     1.010      0.710
H22   -2.166  1.730   -2.516  3.190      -1.169     1.268
H23   0.745   1.985   -3.128  3.117      -0.819     -0.628

Bond to hydrogen, length, relaxed length, force on H away from its neighbour:
C1–H12 1.026 1.079 2.178
C1–H13 1.142 1.081 -1.194
C2–H14 1.248 1.084 -2.752
C3–H15 1.206 1.092 -2.187
C4–H16 1.115 1.091 -0.585
C4–H17 1.110 1.093 -0.651
C5–H18 1.017 1.091 3.025
C5–H19 1.095 1.088 0.083
C5–H20 1.007 1.087 3.733
C7–H21 1.157 1.085 -0.816
C8–H22 1.410 1.081 -3.536
C9–H23 1.051 1.089 3.006

O=C[C@@H]1C(=O)OC[C@@H]1OC(F)(F)F

Energy above the relaxed shape: 5.647 eV

atom  x (Å)   y (Å)   z (Å)   Fx (eV/Å)  Fy (eV/Å)  Fz (eV/Å)
O1    -2.582  0.337   0.174   -3.019     2.055      -2.399
C2    -1.940  -0.085  1.042   -0.890     -0.324     4.961
C3    -0.841  -0.911  0.768   6.333      1.904      -1.729
C4    0.246   -0.812  1.943   5.354      1.645      -29.359
O5    0.125   -0.947  2.934   -3.410     -2.945     27.851
O6    1.696   -0.803  1.277   -3.418     -0.162     -1.458
C7    1.418   -0.814  -0.407  -0.150     -2.103     6.077
C8    -0.015  -0.251  -0.480  1.960      -0.892     2.682
O9    -0.039  1.203   -0.320  1.001      -2.357     -0.075
C10   0.197   1.785   -1.483  -4.909     4.126      0.401
F11   1.238   1.563   -2.144  2.363      -1.889     -1.461
F12   0.242   3.146   -1.248  -0.532     -1.409     -0.002
F13   -0.948  1.548   -2.273  1.990      0.403      0.304
H14   -2.120  0.032   2.210   -0.236     0.306      -1.821
H15   -1.090  -1.908  0.573   -0.243     -1.558     -0.162
H16   1.476   -1.944  -0.659  -0.144     2.102      0.096
H17   2.325   -0.273  -0.472  0.396      0.816      -1.548
H18   -0.138  -0.676  -1.414  -2.444     0.278      -2.358

Bond to hydrogen, length, relaxed length, force on H away from its neighbour:
C2–H14 1.188 1.100 -1.725
C3–H15 1.046 1.096 1.573
C7–H16 1.159 1.091 -2.077
C7–H17 1.058 1.084 0.852
C8–H18 1.033 1.085 2.308

O=CC[C@@H](Cc1ccc([N+](=O)[O-])cc1)[C@H]1CO1

Energy above the relaxed shape: 2.740 eV

atom  x (Å)   y (Å)   z (Å)   Fx (eV/Å)  Fy (eV/Å)  Fz (eV/Å)
O1    2.127   -3.188  0.172   -3.145     -0.297     1.086
C2    0.897   -3.177  0.447   3.746      2.341      -1.580
C3    0.189   -1.965  0.981   0.815      -0.742     2.941
C4    1.130   -0.740  1.264   -2.184     -1.070     3.254
C5    1.603   -0.005  0.060   0.626      0.080      -0.944
C6    0.462   0.582   -0.792  3.309      -7.824     -2.423
C7    -0.039  -0.180  -1.927  4.554      -3.164     2.864
C8    -1.022  0.191   -2.680  -4.443     1.753      -3.779
C9    -1.678  1.420   -2.403  2.629      -0.289     2.273
N10   -2.726  1.936   -3.207  -0.153     1.802      1.694
O11   -3.214  3.004   -2.898  -0.064     1.260      0.792
O12   -3.120  1.316   -4.126  -0.647     -2.685     -2.968
C13   -1.162  2.121   -1.300  -4.395     4.443      -1.196
C14   -0.135  1.667   -0.546  -0.338     6.693      4.753
C15   0.315   0.178   2.324   0.293      -2.256     -5.996
C16   0.662   0.165   3.666   0.036      1.295      2.617
O17   1.072   1.211   2.736   1.718      1.806      1.514
H18   0.262   -3.939  0.109   -0.839     -1.754     -0.207
H19   -0.216  -2.379  2.032   0.551      1.045      -1.996
H20   -0.688  -1.736  0.388   -0.127     0.062      -0.166
H21   2.001   -1.099  1.896   -0.775     0.289      -1.046
H22   2.284   -0.763  -0.458  -0.975     1.390      0.116
H23   2.198   0.835   0.441   0.110      -0.182     -0.294
H24   0.432   -1.194  -2.141  -0.403     1.508      0.319
H25   -1.391  -0.336  -3.587  0.492      0.083      0.929
H26   -1.667  3.211   -1.006  1.332      -3.156     -0.970
H27   0.251   2.317   0.365   -0.986     -1.201     -1.957
H28   -0.630  0.549   1.954   -0.690     -0.654     0.208
H29   1.463   -0.356  4.155   0.221      -0.516     -0.395
H30   -0.080  0.557   4.329   -0.267     -0.058     0.558

Bond to hydrogen, length, relaxed length, force on H away from its neighbour:
C2–H18 1.048 1.104 1.851
C3–H19 1.200 1.097 -2.295
C3–H20 1.083 1.094 0.207
C4–H21 1.134 1.092 -1.269
C5–H22 1.143 1.089 -1.555
C5–H23 1.098 1.091 -0.182
C7–H24 1.138 1.082 -1.570
C8–H25 1.112 1.079 -0.960
C13–H26 1.237 1.078 -3.556
C14–H27 1.184 1.082 -2.487
C15–H28 1.081 1.087 0.308
C16–H29 1.073 1.083 0.235
C16–H30 1.069 1.082 0.510

C[S@@](=O)[C@H](F)CCN

Energy above the relaxed shape: 0.218 eV

atom  x (Å)   y (Å)   z (Å)   Fx (eV/Å)  Fy (eV/Å)  Fz (eV/Å)
C1    0.939   -2.003  -2.094  -0.456     -1.664     1.505
S2    1.290   -0.379  -1.568  0.250      1.114      0.258
O3    0.828   0.557   -2.620  0.021      -0.078     -0.075
C4    0.072   -0.302  -0.215  0.007      0.329      -0.134
F5    -1.122  -0.834  -0.619  -0.520     -0.267     -0.151
C6    -0.138  1.127   0.203   -0.371     0.516      0.432
C7    -1.040  1.231   1.484   0.501      0.746      -1.438
N8    -0.409  0.573   2.600   2.509      0.992      -0.343
H9    1.146   -2.721  -1.243  -0.205     0.820      -0.853
H10   -0.086  -2.119  -2.413  -0.260     0.149      -0.036
H11   1.595   -2.236  -2.889  0.724      -0.147     -0.844
H12   0.453   -0.897  0.594   0.229      -0.379     0.439
H13   0.852   1.561   0.409   -0.278     0.051      -0.089
H14   -0.606  1.670   -0.645  0.375      -0.246     0.525
H15   -1.960  0.732   1.232   -0.434     -0.247     0.139
H16   -1.284  2.305   1.641   0.183      -0.538     -0.024
H17   -1.024  0.477   3.358   -0.877     -0.101     1.128
H18   0.409   1.159   2.931   -1.397     -1.048     -0.441

Bond to hydrogen, length, relaxed length, force on H away from its neighbour:
C1–H9 1.133 1.088 -1.198
C1–H10 1.080 1.087 0.241
C1–H11 1.057 1.087 1.117
C4–H12 1.074 1.091 0.622
C6–H13 1.100 1.094 -0.247
C6–H14 1.110 1.090 -0.679
C7–H15 1.077 1.089 0.453
C7–H16 1.113 1.095 -0.563
N8–H17 0.981 1.010 1.432
N8–H18 1.059 1.011 -1.796

N=C(N)CC1CC1

Energy above the relaxed shape: 5.225 eV

atom  x (Å)   y (Å)   z (Å)   Fx (eV/Å)  Fy (eV/Å)  Fz (eV/Å)
N1    -0.181  -2.027  -2.265  -8.570     8.794      -4.980
C2    -0.428  -1.135  -1.360  -2.592     3.457      -4.162
N3    -1.358  -0.067  -1.683  1.445      0.149      3.777
C4    0.071   -0.889  -0.047  2.637      -4.820     6.223
C5    0.850   0.358   0.386   -14.362    -3.985     12.931
C6    0.918   0.845   1.955   -6.322     -4.255     -5.738
C7    -0.123  1.410   0.931   0.365      -0.438     2.219
H8    0.333   -2.490  -1.798  9.455      -9.355     6.813
H9    -1.163  0.841   -1.164  -0.359     -1.906     -0.995
H10   -1.430  0.084   -2.623  -0.343     0.305      -2.872
H11   -0.803  -1.210  0.706   1.685      1.276      -1.397
H12   0.867   -1.751  0.277   -1.759     1.285      -1.172
H13   1.380   0.623   -0.210  11.764     5.883      -12.095
H14   1.722   1.271   2.245   5.160      3.149      1.764
H15   0.543   0.005   2.494   -0.123     -0.032     0.791
H16   -1.196  1.302   1.199   0.813      -1.212     -0.404
H17   -0.097  2.427   0.720   1.107      1.704      -0.703

Bond to hydrogen, length, relaxed length, force on H away from its neighbour:
N1–H8 0.835 1.014 14.824
N3–H9 1.064 1.005 -2.178
N3–H10 0.955 1.005 2.902
C4–H11 1.197 1.093 -2.450
C4–H12 1.217 1.090 -2.372
C5–H13 0.840 1.083 17.851
C6–H14 0.955 1.079 6.285
C6–H15 1.066 1.080 0.468
C7–H16 1.111 1.081 -0.765
C7–H17 1.039 1.079 1.838

CC(C)(C)CCC(F)(F)F

Energy above the relaxed shape: 2.156 eV

atom  x (Å)   y (Å)   z (Å)   Fx (eV/Å)  Fy (eV/Å)  Fz (eV/Å)
C1    -1.276  1.537   -1.031  1.560      5.299      0.747
C2    -0.159  0.628   -0.686  3.088      1.998      -1.199
C3    0.164   -0.193  -1.909  3.917      2.130      -1.555
C4    1.157   1.510   -0.305  0.001      -4.075     0.599
C5    -0.592  -0.160  0.429   2.221      -1.509     5.735
C6    0.570   -1.289  1.059   -7.141     -0.342     -3.789
C7    -0.125  -2.107  2.147   4.673      2.588      -0.175
F8    -1.130  -2.829  1.876   -2.302     -0.689     -0.582
F9    -0.335  -1.272  3.180   -1.112     -0.213     0.327
F10   0.854   -2.917  2.555   0.525      -1.434     0.922
H11   -0.951  2.306   -1.810  -0.409     -1.285     0.420
H12   -2.165  1.101   -1.327  -1.735     -1.030     -0.479
H13   -1.453  2.299   -0.167  -0.115     -1.619     -1.013
H14   -0.672  -0.713  -2.205  -1.760     -1.490     -0.901
H15   1.088   -0.855  -1.814  -1.378     0.654      0.083
H16   0.468   0.577   -2.782  -0.811     -1.749     1.766
H17   2.057   0.803   -0.071  -1.588     1.033      -0.541
H18   1.488   2.160   -1.051  0.141      1.014      -1.318
H19   0.980   2.014   0.600   -0.350     0.915      1.109
H20   -0.817  0.487   1.372   0.358      -0.767     -1.674
H21   -1.497  -0.667  0.248   -1.019     -0.974     -0.417
H22   0.798   -1.917  0.201   0.116      -0.316     0.198
H23   1.392   -0.826  1.366   3.124      1.861      1.739

Bond to hydrogen, length, relaxed length, force on H away from its neighbour:
C1–H11 1.142 1.091 -1.268
C1–H12 1.033 1.090 2.064
C1–H13 1.166 1.091 -1.792
C3–H14 1.028 1.091 2.444
C3–H15 1.141 1.090 -1.489
C3–H16 1.203 1.090 -2.606
C4–H17 1.168 1.091 -1.957
C4–H18 1.043 1.091 1.619
C4–H19 1.051 1.091 1.453
C5–H20 1.166 1.092 -1.849
C5–H21 1.053 1.092 1.416
C6–H22 1.087 1.088 0.051
C6–H23 0.992 1.091 3.995